Enthalpies of homolysis, calculated (gas phase, 298.15 K, ±2 kJ/mol)

CC(C)c1cccc(C=O)c1:

bond: radicals formed | enthalpy of homolysis (kJ/mol)
- C-C: [CH3] (methyl radical) + C[CH]c1cccc(C=O)c1 | 322
- C-C: C[CH]C (isopropyl radical) + O=Cc1c[c]ccc1 | 424
- C-C: CC(C)c1c[c]ccc1 + [CH]=O (formyl radical) | 415
- C-H: [CH2]C(C)c1cccc(C=O)c1 + [H] (hydrogen atom) | 425
- C-H: C[C](C)c1cccc(C=O)c1 + [H] (hydrogen atom) | 364
- C-H: CC(C)c1[c]ccc(C=O)c1 + [H] (hydrogen atom) | 469
- C-H: CC(C)c1c[c]cc(C=O)c1 + [H] (hydrogen atom) | 472
- C-H: CC(C)c1cc[c]c(C=O)c1 + [H] (hydrogen atom) | 475
- C-H: CC(C)c1cccc([C]=O)c1 + [H] (hydrogen atom) | 380
- C-H: CC(C)c1[c]c(C=O)ccc1 + [H] (hydrogen atom) | 478

C=CCNS(=O)(=O)c1cccc(C=C)c1:

- C-C: [CH]=C (vinyl radical) + [CH2]NS(=O)(=O)c1cccc(C=C)c1 | 402
- C-N: [CH2]C=C (allyl radical) + C=Cc1cccc(S([NH])(=O)=O)c1 | 324
- N-S: C=CC[NH] + C=Cc1cccc([S](=O)=O)c1 | 313
- C-S: C=CCN[S](=O)=O + C=Cc1c[c]ccc1 | 357
- C-C: C=CCNS(=O)(=O)c1c[c]ccc1 + [CH]=C (vinyl radical) | 487
- C-H: [CH]=CCNS(=O)(=O)c1cccc(C=C)c1 + [H] (hydrogen atom) | 467
- C-H: C=[C]CNS(=O)(=O)c1cccc(C=C)c1 + [H] (hydrogen atom) | 461
- C-H: C=C[CH]NS(=O)(=O)c1cccc(C=C)c1 + [H] (hydrogen atom) | 338
- N-H: C=CC[N]S(=O)(=O)c1cccc(C=C)c1 + [H] (hydrogen atom) | 434
- C-H: C=CCNS(=O)(=O)c1[c]ccc(C=C)c1 + [H] (hydrogen atom) | 480
- C-H: C=CCNS(=O)(=O)c1c[c]cc(C=C)c1 + [H] (hydrogen atom) | 473
- C-H: C=CCNS(=O)(=O)c1cc[c]c(C=C)c1 + [H] (hydrogen atom) | 471
- C-H: C=[C]c1cccc(S(=O)(=O)NCC=C)c1 + [H] (hydrogen atom) | 433
- C-H: [CH]=Cc1cccc(S(=O)(=O)NCC=C)c1 + [H] (hydrogen atom) | 469
- C-H: C=CCNS(=O)(=O)c1[c]c(C=C)ccc1 + [H] (hydrogen atom) | 476